**Bond dissociation enthalpy by substituent (calculated, gas phase, 298.15 K, ±0.6 kcal/mol)**

| substituent | molecule | product | bond dissociation enthalpy (kcal/mol) |
| --- | --- | --- | --- |
| methyl | CCNC(=O)NCc1ccccc1 | CC[NH] + O=[C]NCc1ccccc1 | 94.2 |
| ethyl | CCCNC(=O)NCc1ccccc1 | CCC[NH] + O=[C]NCc1ccccc1 | 94.2 |
| hydroxymethyl | O=C(NCCO)NCc1ccccc1 | O=[C]NCc1ccccc1 + [NH]CCO | 94.7 |
| carboxy | O=C(O)CNC(=O)NCc1ccccc1 | [NH]CC(=O)O + O=[C]NCc1ccccc1 | 94.8 |
| aminomethyl | NCCNC(=O)NCc1ccccc1 | [NH]CCN + O=[C]NCc1ccccc1 | 95.0 |